Conformers (calculated, gas phase, atoms numbered as in the SMILES, hydrogens last, ±0.004 eV)

CN(C[Si](C)(C)C)C(=O)CBr:

{"conformer": "1", "shape": "C1-N2-C3-Si4 -95°; N2-C3-Si4-C5 178°; C1-N2-C8-O9 -176°; N2-C8-C10-Br11 75°", "delta_e_ev": 0.000}
{"conformer": "2", "shape": "C1-N2-C3-Si4 -95°; N2-C3-Si4-C5 -174°; C1-N2-C8-O9 -176°; N2-C8-C10-Br11 76°", "delta_e_ev": 0.000}
{"conformer": "3", "shape": "C1-N2-C3-Si4 -98°; N2-C3-Si4-C5 60°; C1-N2-C8-O9 -175°; N2-C8-C10-Br11 -74°", "delta_e_ev": 0.022}
{"conformer": "4", "shape": "C1-N2-C3-Si4 -90°; N2-C3-Si4-C5 -29°; C1-N2-C8-O9 177°; N2-C8-C10-Br11 -71°", "delta_e_ev": 0.040}
{"conformer": "5", "shape": "C1-N2-C3-Si4 -58°; N2-C3-Si4-C5 80°; C1-N2-C8-O9 3°; N2-C8-C10-Br11 -79°", "delta_e_ev": 0.059}

CN(C[Si](C)(C)C)C(=O)CCC(=O)O:

{"conformer": "1", "shape": "C1-N2-C3-Si4 -96°; N2-C3-Si4-C5 -63°; C1-N2-C8-O9 -176°; N2-C8-C10-C11 180°; C8-C10-C11-C12 -76°; hydrogen bond O14-H···O9 1.73 Å", "delta_e_ev": 0.000}
{"conformer": "2", "shape": "C1-N2-C3-Si4 -97°; N2-C3-Si4-C5 177°; C1-N2-C8-O9 -174°; N2-C8-C10-C11 169°; C8-C10-C11-C12 -65°", "delta_e_ev": 0.003}
{"conformer": "3", "shape": "C1-N2-C3-Si4 -104°; N2-C3-Si4-C5 128°; C1-N2-C8-O9 175°; N2-C8-C10-C11 -176°; C8-C10-C11-C12 -77°; hydrogen bond O14-H···O9 1.72 Å", "delta_e_ev": 0.004}
{"conformer": "4", "shape": "C1-N2-C3-Si4 80°; N2-C3-Si4-C5 44°; C1-N2-C8-O9 -175°; N2-C8-C10-C11 -174°; C8-C10-C11-C12 -78°; hydrogen bond O14-H···O9 1.72 Å", "delta_e_ev": 0.022}
{"conformer": "5", "shape": "C1-N2-C3-Si4 96°; N2-C3-Si4-C5 -60°; C1-N2-C8-O9 175°; N2-C8-C10-C11 172°; C8-C10-C11-C12 -68°", "delta_e_ev": 0.036}

CN(C[Si](C)(C)C)C(=O)CN:

{"conformer": "1", "shape": "C1-N2-C3-Si4 97°; N2-C3-Si4-C5 179°; C1-N2-C8-O9 174°; N2-C8-C10-N11 -179°; C8-C10-N11-H28 -57°", "delta_e_ev": 0.000}
{"conformer": "2", "shape": "C1-N2-C3-Si4 -104°; N2-C3-Si4-C5 131°; C1-N2-C8-O9 172°; N2-C8-C10-N11 -174°; C8-C10-N11-H28 -49°", "delta_e_ev": 0.001}
{"conformer": "3", "shape": "C1-N2-C3-Si4 -71°; N2-C3-Si4-C5 78°; C1-N2-C8-O9 -3°; N2-C8-C10-N11 179°; C8-C10-N11-H28 57°", "delta_e_ev": 0.039}

CN(C[Si](C)(C)C)C(=O)Cc1cccs1:

{"conformer": "1", "shape": "C1-N2-C3-Si4 -61°; N2-C3-Si4-C5 80°; C1-N2-C8-O9 2°; N2-C8-C10-C11 -87°; C8-C10-C11-C12 -52°", "delta_e_ev": 0.000}
{"conformer": "2", "shape": "C1-N2-C3-Si4 -96°; N2-C3-Si4-C5 -75°; C1-N2-C8-O9 -179°; N2-C8-C10-C11 77°; C8-C10-C11-C12 -129°", "delta_e_ev": 0.002}
{"conformer": "3", "shape": "C1-N2-C3-Si4 -93°; N2-C3-Si4-C5 45°; C1-N2-C8-O9 178°; N2-C8-C10-C11 75°; C8-C10-C11-C12 -124°", "delta_e_ev": 0.006}
{"conformer": "4", "shape": "C1-N2-C3-Si4 -95°; N2-C3-Si4-C5 166°; C1-N2-C8-O9 -178°; N2-C8-C10-C11 76°; C8-C10-C11-C12 34°", "delta_e_ev": 0.009}
{"conformer": "5", "shape": "C1-N2-C3-Si4 -98°; N2-C3-Si4-C5 177°; C1-N2-C8-O9 -172°; N2-C8-C10-C11 -73°; C8-C10-C11-C12 -35°", "delta_e_ev": 0.024}

CN(Cc1ccc(C#N)cc1)C(=O)CB(O)O:

{"conformer": "1", "shape": "C1-N2-C3-C4 -76°; N2-C3-C4-C5 -67°; C1-N2-C12-O13 172°; N2-C12-C14-B15 -169°; C12-C14-B15-O16 -6°; hydrogen bond O16-H···O13 1.79 Å", "delta_e_ev": 0.000}
{"conformer": "2", "shape": "C1-N2-C3-C4 -70°; N2-C3-C4-C5 -63°; C1-N2-C12-O13 171°; N2-C12-C14-B15 177°; C12-C14-B15-O16 -177°; hydrogen bond O17-H···O13 1.80 Å", "delta_e_ev": 0.165}
{"conformer": "3", "shape": "C1-N2-C3-C4 -105°; N2-C3-C4-C5 20°; C1-N2-C12-O13 -2°; N2-C12-C14-B15 -116°; C12-C14-B15-O16 147°; hydrogen bond O17-H···O13 1.97 Å", "delta_e_ev": 0.192}

CN(Cc1ccc(C#N)cc1)C(=O)CC1CCC1:

{"conformer": "1", "shape": "C1-N2-C3-C4 72°; N2-C3-C4-C5 73°; C1-N2-C12-O13 -170°; N2-C12-C14-C15 -178°; C12-C14-C15-C16 175°", "delta_e_ev": 0.000}
{"conformer": "2", "shape": "C1-N2-C3-C4 -74°; N2-C3-C4-C5 -71°; C1-N2-C12-O13 171°; N2-C12-C14-C15 179°; C12-C14-C15-C16 -175°", "delta_e_ev": 0.000}
{"conformer": "3", "shape": "C1-N2-C3-C4 72°; N2-C3-C4-C5 -106°; C1-N2-C12-O13 -168°; N2-C12-C14-C15 172°; C12-C14-C15-C16 -176°", "delta_e_ev": 0.001}
{"conformer": "4", "shape": "C1-N2-C3-C4 -72°; N2-C3-C4-C5 -75°; C1-N2-C12-O13 167°; N2-C12-C14-C15 -174°; C12-C14-C15-C16 71°", "delta_e_ev": 0.002}
{"conformer": "5", "shape": "C1-N2-C3-C4 -76°; N2-C3-C4-C5 119°; C1-N2-C12-O13 174°; N2-C12-C14-C15 -167°; C12-C14-C15-C16 175°", "delta_e_ev": 0.005}